# Computed bond dissociation enthalpy by substituent (isolated molecules, 298.15 K, from a machine-learned potential, ±0.6 kcal/mol)

| substituent | molecule | product | bond dissociation enthalpy (kcal/mol) |
| --- | --- | --- | --- |
| tert-butyl | CC(C)c1ccc2ccc(C(C)(C)C)nc2c1 | CC(C)c1ccc2[c]cc(C(C)(C)C)nc2c1 + [H] | 112.0 |
| isopropyl | CC(C)c1ccc2ccc(C(C)C)nc2c1 | CC(C)c1ccc2[c]cc(C(C)C)nc2c1 + [H] | 112.1 |
| dimethylamino | CC(C)c1ccc2ccc(N(C)C)nc2c1 | CC(C)c1ccc2[c]cc(N(C)C)nc2c1 + [H] | 112.1 |
| ethyl | CCc1ccc2ccc(C(C)C)cc2n1 | CCc1c[c]c2ccc(C(C)C)cc2n1 + [H] | 112.1 |
| vinyl | C=Cc1ccc2ccc(C(C)C)cc2n1 | C=Cc1c[c]c2ccc(C(C)C)cc2n1 + [H] | 112.3 |
| methylthio | CSc1ccc2ccc(C(C)C)cc2n1 | CSc1c[c]c2ccc(C(C)C)cc2n1 + [H] | 112.4 |
| amino | CC(C)c1ccc2ccc(N)nc2c1 | CC(C)c1ccc2[c]cc(N)nc2c1 + [H] | 112.5 |
| acetamido | CC(=O)Nc1ccc2ccc(C(C)C)cc2n1 | CC(=O)Nc1c[c]c2ccc(C(C)C)cc2n1 + [H] | 112.7 |
| methylsulfonyl | CC(C)c1ccc2ccc(S(C)(=O)=O)nc2c1 | CC(C)c1ccc2[c]cc(S(C)(=O)=O)nc2c1 + [H] | 112.8 |
| chloro | CC(C)c1ccc2ccc(Cl)nc2c1 | CC(C)c1ccc2[c]cc(Cl)nc2c1 + [H] | 112.8 |
| carboxy | CC(C)c1ccc2ccc(C(=O)O)nc2c1 | CC(C)c1ccc2[c]cc(C(=O)O)nc2c1 + [H] | 112.9 |
| fluoro | CC(C)c1ccc2ccc(F)nc2c1 | CC(C)c1ccc2[c]cc(F)nc2c1 + [H] | 113.2 |

| substituent | molecule | product | bond dissociation enthalpy (kcal/mol) |
| --- | --- | --- | --- |
| H | O=C(NCCl)c1ccccc1 | O=C(NCCl)c1[c]cccc1 + [H] | 110.5 |
| methyl | CC(Cl)NC(=O)c1ccccc1 | CC(Cl)NC(=O)c1[c]cccc1 + [H] | 110.5 |
| tert-butyl | CC(C)(C)C(Cl)NC(=O)c1ccccc1 | CC(C)(C)C(Cl)NC(=O)c1[c]cccc1 + [H] | 110.7 |
| trifluoromethyl | O=C(NC(Cl)C(F)(F)F)c1ccccc1 | O=C(NC(Cl)C(F)(F)F)c1[c]cccc1 + [H] | 110.7 |
| fluoro | O=C(NC(F)Cl)c1ccccc1 | O=C(NC(F)Cl)c1[c]cccc1 + [H] | 110.9 |
| methylthio | CSC(Cl)NC(=O)c1ccccc1 | CSC(Cl)NC(=O)c1[c]cccc1 + [H] | 110.9 |
| mercapto | O=C(NC(S)Cl)c1ccccc1 | O=C(NC(S)Cl)c1[c]cccc1 + [H] | 110.9 |
| ethynyl | C#CC(Cl)NC(=O)c1ccccc1 | C#CC(Cl)NC(=O)c1[c]cccc1 + [H] | 111.0 |
| carboxy | O=C(NC(Cl)C(=O)O)c1ccccc1 | O=C(NC(Cl)C(=O)O)c1[c]cccc1 + [H] | 111.0 |
| formyl | O=CC(Cl)NC(=O)c1ccccc1 | O=CC(Cl)NC(=O)c1[c]cccc1 + [H] | 111.1 |
| methylsulfonyl | CS(=O)(=O)C(Cl)NC(=O)c1ccccc1 | CS(=O)(=O)C(Cl)NC(=O)c1[c]cccc1 + [H] | 111.4 |
| acetamido | CC(=O)NC(Cl)NC(=O)c1ccccc1 | CC(=O)NC(Cl)NC(=O)c1[c]cccc1 + [H] | 111.5 |

| substituent | molecule | product | bond dissociation enthalpy (kcal/mol) |
| --- | --- | --- | --- |
| amino | Nc1ccc2nc(N)[nH]c2c1 | NC1=Nc2ccc(N)cc2[N]1 + [H] | 81.2 |
| methoxy | COc1nc2ccc(N)cc2[nH]1 | COC1=Nc2ccc(N)cc2[N]1 + [H] | 86.2 |
| methylthio | CSc1nc2ccc(N)cc2[nH]1 | CSC1=Nc2ccc(N)cc2[N]1 + [H] | 87.3 |
| phenyl | Nc1ccc2nc(-c3ccccc3)[nH]c2c1 | Nc1ccc2c(c1)[N]C(c1ccccc1)=N2 + [H] | 87.9 |
| vinyl | C=Cc1nc2ccc(N)cc2[nH]1 | C=CC1=Nc2ccc(N)cc2[N]1 + [H] | 88.7 |
| bromo | Nc1ccc2nc(Br)[nH]c2c1 | Nc1ccc2c(c1)[N]C(Br)=N2 + [H] | 88.9 |
| tert-butyl | CC(C)(C)c1nc2ccc(N)cc2[nH]1 | CC(C)(C)C1=Nc2ccc(N)cc2[N]1 + [H] | 89.5 |
| ethyl | CCc1nc2ccc(N)cc2[nH]1 | CCC1=Nc2ccc(N)cc2[N]1 + [H] | 89.6 |
| isopropyl | CC(C)c1nc2ccc(N)cc2[nH]1 | CC(C)C1=Nc2ccc(N)cc2[N]1 + [H] | 89.6 |
| trifluoromethyl | Nc1ccc2nc(C(F)(F)F)[nH]c2c1 | Nc1ccc2c(c1)[N]C(C(F)(F)F)=N2 + [H] | 90.7 |
| carboxy | Nc1ccc2nc(C(=O)O)[nH]c2c1 | Nc1ccc2c(c1)[N]C(C(=O)O)=N2 + [H] | 96.3 |
| acetyl | CC(=O)c1nc2ccc(N)cc2[nH]1 | CC(=O)C1=Nc2ccc(N)cc2[N]1 + [H] | 97.2 |